# Computed electron affinities of radicals (isolated molecules, 298.15 K, ±0.019 eV)

| radical | anion | electron affinity (eV) |
| --- | --- | --- |
| C[N]C | C[N-]C | 0.548 |
| C[N]CC(C)C | C[N-]CC(C)C | 0.734 |
| C[N]CN | C[N-]CN | 0.822 |
| CNC[NH] | CNC[NH-] | 0.951 |
| CN[CH]C(=O)OC | CN[CH-]C(=O)OC | 0.957 |
| CN[CH]C=O | CN[CH-]C=O | 1.088 |
| C[N]CC(=O)OC | C[N-]CC(=O)OC | 1.100 |
| CN(C)C[N]CN(C)C | CN(C)C[N-]CN(C)C | 1.173 |
| C[N]CC(F)(F)F | C[N-]CC(F)(F)F | 1.262 |
| C[N]CC=O | C[N-]CC=O | 1.280 |
| C[N]CNC(C)=O | C[N-]CNC(C)=O | 1.319 |
| CN(C)CN[CH]S(C)(=O)=O | CN(C)CN[CH-]S(C)(=O)=O | 1.515 |
| CN(C)C[N]CO | CN(C)C[N-]CO | 1.523 |
| [CH2]C(=O)NCNC | [CH2-]C(=O)NCNC | 1.680 |
| CN(C)CNC[O] | CN(C)CNC[O-] | 2.062 |
| CN(C)CNC[S] | CN(C)CNC[S-] | 2.088 |
| [CH2]S(=O)(=O)CNCN(C)C | [CH2-]S(=O)(=O)CNCN(C)C | 2.303 |
| CNC[N]C(C)=O | CNC[N-]C(C)=O | 2.715 |